# Computed tautomeric equilibria (gas phase, 298.15 K, ±2 kJ/mol)

tautomer A: tautomer B; ΔH (A to B) (kJ/mol); ΔG (A to B) (kJ/mol)
- O=P(O)(O)CCC=[N+]([O-])O: O=[N+]([O-])CCCP(=O)(O)O; -33.2; -34.0
- NCN=C(O)C(CS)Cc1ccccc1: NCNC(=O)C(CS)Cc1ccccc1; -54.1; -57.7
- NCNC(O)=C(CS)Cc1ccccc1: NCNC(=O)C(CS)Cc1ccccc1; -99.7; -101.5
- NC(C(=O)O)=C(O)O: NC(C(=O)O)C(=O)O; -30.4; -31.2
- N=C(C(=O)O)C(O)O: NC(C(=O)O)C(=O)O; -95.2; -92.4
- CCc1nc(N=C(C)O)co1: CCc1nc(NC(C)=O)co1; -28.7; -32.5
- CC=C1NC(NC(C)=O)=CO1: CCc1nc(NC(C)=O)co1; -120.0; -117.7
- CC=C1NC(N=C(C)O)=CO1: CCc1nc(NC(C)=O)co1; -155.7; -157.8
- C=C(O)NC1=COC(=CC)N1: CCc1nc(NC(C)=O)co1; -224.4; -224.8
- C=C1C=CN=C(C(=O)OC)N1: COC(=O)c1nccc(C)n1; -55.7; -59.0
- C=C1C=CNC(C(=O)OC)=N1: COC(=O)c1nccc(C)n1; -61.1; -62.9
- CC=C1NC=CC=C1C(C)C: CCc1ncccc1C(C)C; -84.9; -84.2
- CN(C)c1cccc(CC=N)c1: CN(C)c1cccc(C=CN)c1; -4.6; -3.4
- CC(O)=NCC=CCCO: CC(=O)NCC=CCCO; -65.3; -64.5
- C=C(O)NCC=CCCO: CC(=O)NCC=CCCO; -115.9; -115.5